Conformers, computed (isolated molecules, atoms numbered as in the SMILES, hydrogens last, machine-learned potential, ±0.1 kcal/mol):

**Cn1ncnc1CC[C@]12C[C@H](CO[C@@H]3CCCOCO3)[C@H]1C2**

conformer	shape	energy above the lowest (kcal/mol)
1	N5-C6-C7-C8 -50°; C6-C7-C8-C9 -65°; C7-C8-C9-C10 108°; C10-C11-C12-O13 -165°; C11-C12-O13-C14 175°	0.00
2	N5-C6-C7-C8 -114°; C6-C7-C8-C9 68°; C7-C8-C9-C10 57°; C10-C11-C12-O13 67°; C11-C12-O13-C14 -140°	0.28
3	N5-C6-C7-C8 -112°; C6-C7-C8-C9 56°; C7-C8-C9-C10 -72°; C10-C11-C12-O13 -49°; C11-C12-O13-C14 179°	1.42
4	N5-C6-C7-C8 -52°; C6-C7-C8-C9 -63°; C7-C8-C9-C10 164°; C10-C11-C12-O13 71°; C11-C12-O13-C14 -177°	2.34
5	N5-C6-C7-C8 -113°; C6-C7-C8-C9 63°; C7-C8-C9-C10 54°; C10-C11-C12-O13 68°; C11-C12-O13-C14 -175°	3.01

**Cn1ncnc1CC[C@]12C[C@@H](CO[C@H]3CCCOCO3)[C@H]1C2**

conformer	shape	energy above the lowest (kcal/mol)
1	N5-C6-C7-C8 -106°; C6-C7-C8-C9 54°; C7-C8-C9-C10 49°; C10-C11-C12-O13 -68°; C11-C12-O13-C14 169°	0.00
2	N5-C6-C7-C8 -107°; C6-C7-C8-C9 52°; C7-C8-C9-C10 45°; C10-C11-C12-O13 -92°; C11-C12-O13-C14 76°	0.82
3	N5-C6-C7-C8 94°; C6-C7-C8-C9 179°; C7-C8-C9-C10 55°; C10-C11-C12-O13 174°; C11-C12-O13-C14 179°	2.24
4	N5-C6-C7-C8 -89°; C6-C7-C8-C9 177°; C7-C8-C9-C10 54°; C10-C11-C12-O13 48°; C11-C12-O13-C14 180°	2.78
5	N5-C6-C7-C8 -106°; C6-C7-C8-C9 52°; C7-C8-C9-C10 50°; C10-C11-C12-O13 176°; C11-C12-O13-C14 -165°	2.87

**Cn1ncnc1CNB(O)O/C=N/O**

conformer	shape	energy above the lowest (kcal/mol)
1	N5-C6-C7-N8 108°; C6-C7-N8-B9 117°; C7-N8-B9-O10 -3°; N8-B9-O10-H22 -180°; N8-B9-O11-C12 180°; hydrogen bond O10-H···N13 1.91 Å	0.00
2	N5-C6-C7-N8 98°; C6-C7-N8-B9 113°; C7-N8-B9-O10 -2°; N8-B9-O10-H22 179°; N8-B9-O11-C12 180°; hydrogen bond O10-H···N13 1.91 Å	0.03
3	N5-C6-C7-N8 104°; C6-C7-N8-B9 116°; C7-N8-B9-O10 -2°; N8-B9-O10-H22 178°; N8-B9-O11-C12 -1°; hydrogen bond N8-H···N13 2.13 Å	1.63
4	N5-C6-C7-N8 104°; C6-C7-N8-B9 -128°; C7-N8-B9-O10 -2°; N8-B9-O10-H22 179°; N8-B9-O11-C12 179°; hydrogen bond O10-H···N13 1.93 Å	3.46
5	N5-C6-C7-N8 -116°; C6-C7-N8-B9 112°; C7-N8-B9-O10 4°; N8-B9-O10-H22 -179°; N8-B9-O11-C12 3°; hydrogen bond N8-H···N13 2.11 Å	4.31

**Cn1ncnc1CNB(O)O/C=N\O**

conformer	shape	energy above the lowest (kcal/mol)
1	N5-C6-C7-N8 -72°; C6-C7-N8-B9 66°; C7-N8-B9-O10 -13°; N8-B9-O10-H22 -15°; N8-B9-O11-C12 174°; hydrogen bond O10-H···N5 1.88 Å	0.00
2	N5-C6-C7-N8 106°; C6-C7-N8-B9 119°; C7-N8-B9-O10 174°; N8-B9-O10-H22 156°; N8-B9-O11-C12 168°; hydrogen bond O10-H···O14 1.94 Å	0.82
3	N5-C6-C7-N8 -99°; C6-C7-N8-B9 -115°; C7-N8-B9-O10 3°; N8-B9-O10-H22 -177°; N8-B9-O11-C12 14°	1.66
4	N5-C6-C7-N8 87°; C6-C7-N8-B9 111°; C7-N8-B9-O10 2°; N8-B9-O10-H22 -179°; N8-B9-O11-C12 15°	3.40
5	N5-C6-C7-N8 8°; C6-C7-N8-B9 161°; C7-N8-B9-O10 4°; N8-B9-O10-H22 -170°; N8-B9-O11-C12 -163°	5.14